## Bond dissociation enthalpies of N#CCN=CCCO (computed, isolated molecules, 298.15 K, ±0.02 eV)

bond	radicals formed	bond dissociation enthalpy (eV)
C-C	[C]#N + [CH2]N=CCCO	4.577
C-N	[CH2]C#N + [N]=CCCO	2.862
C-C	[CH]=NCC#N + [CH2]CO	4.098
C-C	[CH2]C=NCC#N + [CH2]O	3.403
C-O	[CH2]CC=NCC#N + [OH]	4.208
C-H	N#C[CH]N=CCCO + [H]	3.620
C-H	N#CCN=[C]CCO + [H]	4.249
C-H	N#CCN=C[CH]CO + [H]	3.901
C-H	N#CCN=CC[CH]O + [H]	4.118
O-H	N#CCN=CCC[O] + [H]	4.664